Bond lengths and angles of C[S@@](=O)[N@@]1C[C@H]1c1cccs1 (computed, gas phase, atoms numbered as in the SMILES, hydrogens last)

{"bond": "C1-S2", "length_angstrom": 1.793}
{"bond": "S2=O3", "length_angstrom": 1.474}
{"bond": "S2-N4", "length_angstrom": 1.705}
{"bond": "N4-C5", "length_angstrom": 1.465}
{"bond": "C5-C6", "length_angstrom": 1.482}
{"bond": "C6-C7", "length_angstrom": 1.478}
{"bond": "C7:C8", "length_angstrom": 1.368}
{"bond": "C8:C9", "length_angstrom": 1.420}
{"bond": "C9:C10", "length_angstrom": 1.366}
{"bond": "C10:S11", "length_angstrom": 1.709}
{"bond": "C6-N4", "length_angstrom": 1.491}
{"bond": "S11:C7", "length_angstrom": 1.725}

{"angle": "C1-S2-O3", "value_degrees": 106.8}
{"angle": "C1-S2-N4", "value_degrees": 95.2}
{"angle": "O3-S2-N4", "value_degrees": 112.8}
{"angle": "S2-N4-C5", "value_degrees": 115.2}
{"angle": "S2-N4-C6", "value_degrees": 124.9}
{"angle": "C5-N4-C6", "value_degrees": 60.2}
{"angle": "N4-C5-C6", "value_degrees": 60.8}
{"angle": "C5-C6-C7", "value_degrees": 123.5}
{"angle": "C5-C6-N4", "value_degrees": 59.0}
{"angle": "C7-C6-N4", "value_degrees": 125.4}
{"angle": "C6-C7-C8", "value_degrees": 131.4}
{"angle": "C6-C7-S11", "value_degrees": 117.8}
{"angle": "C8-C7-S11", "value_degrees": 110.8}
{"angle": "C7-C8-C9", "value_degrees": 112.8}